Proton affinities, calculated (gas phase, 298.15 K, machine-learned potential, ±0.5 kcal/mol)

O=[N+]([O-])CC=NCO:

ion formed: atom | proton affinity (kcal/mol)
- O=[N+]([O-])CC=[NH+]CO: N | 211.5
- O=[N+]([O-])CC=NC[OH2+]: O | 186.2

O=C(C=CCO)B(O)O:

- OCC=CC(=[OH+])B(O)O: O | 207.7
- O=C(C=CC[OH2+])B(O)O: O | 182.8

C=CCC=CC(C)=O:

- C=CCC=CC(C)=[OH+]: O | 206.0